# Calculated bond lengths and angles of CS(=O)(=O)BCC(=O)O (isolated molecules, atoms numbered as in the SMILES, hydrogens last)

bond: length (Å)
C1-S2: 1.766
S2=O3: 1.438
S2=O4: 1.453
S2-B5: 1.848
B5-C6: 1.552
C6-C7: 1.497
C7=O8: 1.203
C7-O9: 1.346
C1-H10: 1.089
C1-H11: 1.087
C1-H12: 1.086
B5-H13: 1.184
C6-H14: 1.097
C6-H15: 1.089
O9-H16: 0.966

angle: value (degrees)
C1-S2-O3: 107.7
C1-S2-O4: 107.7
C1-S2-B5: 109.7
O3-S2-O4: 120.1
O3-S2-B5: 114.6
O4-S2-B5: 96.4
S2-B5-C6: 115.3
B5-C6-C7: 113.1
C6-C7-O8: 124.9
C6-C7-O9: 112.0
O8-C7-O9: 123.0